## Computed electron affinities of radicals (gas phase, 298.15 K, from a machine-learned potential, ±2 kJ/mol)

radical: anion | electron affinity (kJ/mol)
[CH2]C(=O)c1ccc(N(C)C)o1: [CH2-]C(=O)c1ccc(N(C)C)o1 | 185.7